Computed tautomeric equilibria (gas phase, 298.15 K, from a machine-learned potential, ±2 kJ/mol)

tautomer A	tautomer B	ΔH (A to B) (kJ/mol)	ΔG (A to B) (kJ/mol)	B at equilibrium (%)
C=C(O)Nc1cc2cccc(C#N)c2[nH]1	CC(=O)Nc1cc2cccc(C#N)c2[nH]1	-108.8	-110.4	>99
CC(=O)NC1=Nc2c(C#N)cccc2C1	CC(=O)Nc1cc2cccc(C#N)c2[nH]1	-18.6	-18.0	>99
C=C(O)NC1=Nc2c(C#N)cccc2C1	CC(=O)Nc1cc2cccc(C#N)c2[nH]1	-102.8	-106.4	>99
C=C(O)N=C1Cc2cccc(C#N)c2N1	CC(=O)Nc1cc2cccc(C#N)c2[nH]1	-110.3	-113.0	>99
CC(C)(C)C(=N)C(O)NCF	CC(C)(C)C(N)C(=O)NCF	-85.4	-84.5	>99
CC(C)(C)C(N)C(O)=NCF	CC(C)(C)C(N)C(=O)NCF	-58.8	-60.4	>99
CC(C)(C)C(N)=C(O)NCF	CC(C)(C)C(N)C(=O)NCF	-107.8	-107.8	>99
C=C(O)OC=CCC(F)(F)F	CC(=O)OC=CCC(F)(F)F	-107.7	-109.9	>99
C=C(O)OCNC(=O)C(N)SC	CSC(N)C(=O)NCOC(C)=O	-117.4	-121.5	>99
CSC(N)=C(O)NCOC(C)=O	CSC(N)C(=O)NCOC(C)=O	-80.5	-78.5	>99
CSC(=N)C(O)NCOC(C)=O	CSC(N)C(=O)NCOC(C)=O	-77.6	-78.7	>99
CSC(N)C(O)=NCOC(C)=O	CSC(N)C(=O)NCOC(C)=O	-71.2	-72.0	>99